**Bonds broken and formed, computed (isolated molecules, 298.15 K, bond dissociation enthalpies in kcal/mol, from a machine-learned potential, ±0.5 kcal/mol)**

C=CCNC=CC1CO1 + ammonia, N → aminooxirane, NC1CO1 + C=CCNC=C
Broken: C-C in C=CCNC=CC1CO1 109.2, N-H in ammonia, N 107.2
Formed: C-N in aminooxirane, NC1CO1 97.5, C-H in C=CCNC=C 112.7
ΔH = 216.4 - 210.2 = 6.2 kcal/mol